## Calculated bonds broken and formed (isolated molecules, 298.15 K, bond dissociation enthalpies in kcal/mol, from a machine-learned potential, ±0.5 kcal/mol)

N#CCCC(F)(F)F + hydrogen peroxide (OO) → N#CC(O)CC(F)(F)F + water (O)
Broken: C-H in N#CCCC(F)(F)F 94.1, O-O in hydrogen peroxide (OO) 50.1
Formed: C-O in N#CC(O)CC(F)(F)F 83.8, H-O in water (O) 118.6
ΔH = 144.2 - 202.4 = -58.2 kcal/mol

N#CCCC1CO1 + ammonia (N) → N#CCCN + ethylene oxide (C1CO1)
Broken: C-C in N#CCCC1CO1 97.4, N-H in ammonia (N) 107.2
Formed: C-N in N#CCCN 87.4, C-H in ethylene oxide (C1CO1) 103.9
ΔH = 204.6 - 191.3 = 13.3 kcal/mol

N#CCCc1ccc(C#N)cc1 + ammonia (N) → N#Cc1ccc(CCN)cc1 + hydrogen cyanide (C#N)
Broken: C-C in N#CCCc1ccc(C#N)cc1 120.5, N-H in ammonia (N) 107.2
Formed: C-N in N#Cc1ccc(CCN)cc1 86.8, C-H in hydrogen cyanide (C#N) 126.3
ΔH = 227.7 - 213.1 = 14.6 kcal/mol

N#CCCc1ccc(C(F)(F)F)cc1 + methane (C) → CCC#N + Cc1ccc(C(F)(F)F)cc1
Broken: C-C in N#CCCc1ccc(C(F)(F)F)cc1 70.7, C-H in methane (C) 104.7
Formed: C-C in CCC#N 83.7, C-H in Cc1ccc(C(F)(F)F)cc1 89.8
ΔH = 175.4 - 173.5 = 1.9 kcal/mol